**Geometry (computed, gas phase, Å, at the energy minimum)**

22
C6H13ClNP
H 2.818 1.754 -1.857
C 1.804 1.906 -1.530
Cl 1.426 3.574 -1.250
H -0.669 -3.003 0.917
C -1.194 -2.317 1.585
H -0.167 -1.354 -0.915
H 1.534 -1.649 0.904
H -1.805 -0.719 -0.754
C 0.994 0.844 -1.392
C -1.198 1.852 -0.852
H -2.264 -2.388 1.398
H 1.698 0.088 1.241
H -2.232 1.514 -0.916
C 1.178 -0.826 1.526
H -1.041 2.295 0.134
H 1.479 -0.107 -1.582
C -0.760 -0.537 -0.493
N -0.341 0.709 -1.103
H -1.031 2.608 -1.611
H -1.014 -2.625 2.614
H 1.420 -1.039 2.567
P -0.635 -0.580 1.367

Structure: CN(/C=C\Cl)CP(C)C